Calculated positions (Å) and forces (kcal/mol/Å, ±0.2), distorted molecules. Atoms in the order of the SMILES, hydrogens last

# COC/C=C/C=C\C=C\COC

Energy above the relaxed shape: 11.8 kcal/mol

C1: at (-0.527, -3.083, 3.097); force (-25.2, 20.1, -20.0)
O2: at (0.553, -3.842, 2.665); force (12.2, -9.6, -1.3)
C3: at (1.003, -3.474, 1.371); force (42.0, 22.1, 32.2)
C4: at (1.657, -2.085, 1.400); force (-10.3, -63.4, 10.2)
C5: at (1.254, -1.138, 0.594); force (5.5, 48.3, -11.0)
C6: at (1.886, 0.162, 0.621); force (-35.0, 55.8, -74.2)
C7: at (1.576, 1.263, -0.218); force (-10.4, -60.8, 41.0)
C8: at (0.466, 1.257, -1.159); force (23.6, 58.6, -17.4)
C9: at (0.180, 2.353, -1.934); force (-7.9, -37.9, 22.2)
C10: at (-0.924, 2.353, -2.950); force (5.5, 8.1, -12.5)
O11: at (-1.860, 3.407, -2.723); force (-1.0, -19.4, 5.8)
C12: at (-2.665, 3.123, -1.592); force (38.4, 8.9, 16.3)
H13: at (-0.871, -3.448, 4.052); force (2.5, -4.4, 5.6)
H14: at (-0.309, -1.993, 3.183); force (0.4, -15.1, -1.3)
H15: at (-1.360, -3.202, 2.360); force (7.2, 5.4, 12.0)
H16: at (1.783, -4.198, 1.127); force (-6.6, -2.3, -2.5)
H17: at (0.218, -3.487, 0.655); force (-19.6, -2.9, -16.1)
H18: at (2.489, -1.962, 2.074); force (2.2, 2.8, 4.2)
H19: at (0.443, -1.281, -0.087); force (-9.9, -5.4, -5.7)
H20: at (2.720, 0.307, 1.219); force (30.8, 0.5, 30.7)
H21: at (2.110, 2.187, -0.055); force (2.6, 0.5, -4.0)
H22: at (-0.092, 0.386, -1.336); force (-14.0, -25.7, -0.4)
H23: at (0.717, 3.271, -1.764); force (2.8, 5.6, -3.4)
H24: at (-0.484, 2.594, -3.935); force (-7.0, -6.6, 7.2)
H25: at (-1.442, 1.362, -3.002); force (9.0, 14.9, 1.7)
H26: at (-3.335, 3.921, -1.508); force (-25.6, 26.1, 2.0)
H27: at (-2.080, 3.093, -0.650); force (-1.1, -0.4, -11.1)
H28: at (-3.200, 2.209, -1.650); force (-11.2, -23.8, -10.0)

Bond to hydrogen, length, relaxed length, force on H away from its neighbour:
C1–H13 1.079 1.086 5.6
C1–H14 1.115 1.092 -14.8
C1–H15 1.119 1.095 -13.8
C3–H16 1.092 1.091 -2.6
C3–H17 1.063 1.097 25.4
C4–H18 1.078 1.087 4.6
C5–H19 1.069 1.083 11.9
C6–H20 1.036 1.084 42.6
C7–H21 1.080 1.084 1.1
C8–H22 1.049 1.084 28.8
C9–H23 1.077 1.086 5.6
C10–H24 1.105 1.090 -10.6
C10–H25 1.119 1.097 -17.4
C12–H26 1.045 1.086 36.5
C12–H27 1.109 1.092 -10.0
C12–H28 1.061 1.096 26.7

# CC(=O)C/C=C(/c1ccc([N+](=O)[O-])cc1)C1CC1

Energy above the relaxed shape: 54.3 kcal/mol

C1: at (-1.013, -1.940, -4.425); force (1.2, 0.0, -0.4)
C2: at (-0.377, -1.006, -3.430); force (0.4, 0.2, -0.2)
O3: at (0.803, -0.736, -3.460); force (-0.7, -0.2, 0.2)
C4: at (-1.308, -0.430, -2.374); force (0.2, 0.0, 0.0)
C5: at (-0.583, 0.342, -1.324); force (-0.9, -1.1, 0.8)
C6: at (-0.502, 0.000, -0.029); force (0.9, 21.2, 14.1)
C7: at (0.243, 0.860, 0.919); force (1.2, 2.6, -2.5)
C8: at (1.390, 1.556, 0.518); force (0.1, 0.0, 0.3)
C9: at (2.070, 2.383, 1.399); force (0.4, -0.1, 0.1)
C10: at (1.595, 2.505, 2.695); force (0.4, 0.4, 0.4)
N11: at (2.308, 3.375, 3.635); force (0.7, -0.1, -0.9)
O12: at (1.868, 3.464, 4.772); force (-0.1, 0.1, 0.3)
O13: at (3.302, 3.959, 3.226); force (-0.6, -0.2, 0.3)
C14: at (0.475, 1.818, 3.136); force (-1.0, -0.4, -0.4)
C15: at (-0.190, 0.991, 2.242); force (0.0, 0.3, 1.1)
C16: at (-1.172, -1.219, 0.520); force (-3.9, 93.4, 14.7)
C17: at (-0.391, -2.163, 1.391); force (54.4, 32.2, 80.0)
C18: at (-0.549, -2.357, 0.038); force (-188.3, -191.9, -40.4)
H19: at (-0.328, -2.130, -5.246); force (-0.4, 0.1, 0.4)
H20: at (-1.244, -2.882, -3.925); force (-0.3, -0.3, 0.1)
H21: at (-1.951, -1.532, -4.798); force (-0.3, 0.1, -0.1)
H22: at (-2.015, 0.218, -2.905); force (0.1, -0.5, 0.4)
H23: at (-1.898, -1.243, -1.952); force (-0.6, -0.7, 0.1)
H24: at (-0.087, 1.244, -1.658); force (0.1, -0.3, 0.3)
H25: at (1.766, 1.427, -0.487); force (0.0, 0.0, 0.0)
H26: at (2.959, 2.917, 1.103); force (0.1, 0.1, 0.0)
H27: at (0.142, 1.936, 4.155); force (0.1, 0.0, -0.2)
H28: at (-1.060, 0.444, 2.576); force (0.3, 0.1, -0.1)
H29: at (-2.217, -1.100, 0.781); force (-0.5, -9.8, -10.6)
H30: at (-0.898, -2.624, 2.224); force (-0.4, -10.9, -9.5)
H31: at (0.648, -1.924, 1.564); force (0.5, 13.8, 19.8)
H32: at (0.001, -2.612, -0.739); force (73.8, -2.8, -69.8)
H33: at (-1.556, -3.324, -0.107); force (63.0, 54.6, 1.6)

Bond to hydrogen, length, relaxed length, force on H away from its neighbour:
C1–H19 1.086 1.086 -0.6
C1–H20 1.091 1.091 0.4
C1–H21 1.089 1.089 0.3
C4–H22 1.096 1.096 -0.6
C4–H23 1.090 1.090 0.9
C5–H24 1.082 1.082 -0.3
C8–H25 1.081 1.081 0.0
C9–H26 1.078 1.078 0.1
C14–H27 1.079 1.079 -0.2
C15–H28 1.081 1.081 -0.3
C16–H29 1.084 1.084 -3.1
C17–H30 1.079 1.079 -2.5
C17–H31 1.080 1.080 6.7
C18–H32 0.986 1.079 96.9
C18–H33 1.404 1.080 -83.0